## Calculated bond dissociation enthalpy by substituent (isolated molecules, 298.15 K, ±0.5 kcal/mol)

substituent: molecule; product; bond dissociation enthalpy (kcal/mol)
- methylthio: CSc1ccc([N+](=O)[O-])[nH]1; CSC1=CC=C([N+](=O)[O-])[N]1 + [H]; 89.5
- acetoxy: CC(=O)Oc1ccc([N+](=O)[O-])[nH]1; CC(=O)OC1=CC=C([N+](=O)[O-])[N]1 + [H]; 92.7
- chloro: O=[N+]([O-])c1ccc(Cl)[nH]1; O=[N+]([O-])C1=CC=C(Cl)[N]1 + [H]; 94.2
- hydroxymethyl: O=[N+]([O-])c1ccc(CO)[nH]1; O=[N+]([O-])C1=CC=C(CO)[N]1 + [H]; 96.0
- ethyl: CCc1ccc([N+](=O)[O-])[nH]1; CCC1=CC=C([N+](=O)[O-])[N]1 + [H]; 96.4
- cyano: N#Cc1ccc([N+](=O)[O-])[nH]1; N#CC1=CC=C([N+](=O)[O-])[N]1 + [H]; 100.3
- nitro: O=[N+]([O-])c1ccc([N+](=O)[O-])[nH]1; O=[N+]([O-])C1=CC=C([N+](=O)[O-])[N]1 + [H]; 103.3
- carboxy: O=C(O)c1ccc([N+](=O)[O-])[nH]1; O=C(O)C1=CC=C([N+](=O)[O-])[N]1 + [H]; 104.2